**Isomers, calculated (isolated molecules, 298.15 K)**

C8H16OS (±0.8 kJ/mol)

{"isomer": "C=C[C@@H]([S@@](C)=O)C(C)(C)C", "relative_enthalpy_kj_per_mol": 0.0}
{"isomer": "C=C[C@@H]([S@](C)=O)C(C)(C)C", "relative_enthalpy_kj_per_mol": 3.6}

C18H27N3O3 (±4 kJ/mol)

{"isomer": "O=C(O[C@@H]1C[C@@H](NCc2cccnc2)CC[C@H](CO)N1)C1CCC1", "relative_enthalpy_kj_per_mol": 105.5}
{"isomer": "OCCc1nccnc1OCN1CC[C@@H]2CCC[C@H]3CCO[C@]32C1", "relative_enthalpy_kj_per_mol": 54.5}
{"isomer": "Cc1nc([C@@H](C)[C@@H]2CC[C@@H]3CCCO[C@H]3CCN2)cnc1C(=O)O", "relative_enthalpy_kj_per_mol": 0.0}